Relaxed molecules: calculated positions (Å); atoms in no particular order

Positions:
C1 1.635 1.722 -1.462
H2 -2.548 -2.116 0.969
H3 2.195 -0.471 1.542
C4 -0.580 0.833 -1.774
C5 -0.695 1.524 -2.974
H6 2.535 1.803 -0.869
C7 1.818 -0.544 0.532
C8 0.365 2.307 -3.396
H9 2.336 3.037 -3.026
C10 0.583 0.927 -1.009
F11 0.258 2.978 -4.557
H12 -0.018 -0.017 2.717
H13 0.364 -1.638 -0.676
H14 2.564 -0.634 -0.249
H15 -2.035 -0.410 0.956
C16 0.487 -1.161 0.293
H17 -0.197 -2.794 1.467
H18 -2.019 -2.233 3.419
C19 -0.263 -1.075 2.805
H20 -2.363 -0.494 3.423
C21 1.530 2.418 -2.662
H22 0.387 -1.546 3.538
C23 -0.352 -1.715 1.401
H24 -1.399 0.220 -1.423
N25 0.652 0.287 0.247
C26 -1.865 -1.390 1.404
C27 -1.788 -1.281 2.942
H28 -1.588 1.462 -3.577

Bonds of each atom but hydrogen, with their lengths:
C1: H6 1.081, C10 1.394, C21 1.391
C4: C5 1.389, C10 1.395, H24 1.082
C5: C4 1.389, C8 1.384, H28 1.079
C7: H3 1.081, H14 1.084, C16 1.486, N25 1.460
C8: C5 1.384, F11 1.345, C21 1.381
C10: C1 1.394, C4 1.395, N25 1.411
F11: C8 1.345
C16: C7 1.486, H13 1.087, C23 1.496, N25 1.458
C19: H12 1.090, H22 1.087, C23 1.546, C27 1.545
C21: C1 1.391, C8 1.381, H9 1.079
C23: C16 1.496, H17 1.092, C19 1.546, C26 1.548
N25: C7 1.460, C10 1.411, C16 1.458
C26: H2 1.088, H15 1.091, C23 1.548, C27 1.544
C27: H18 1.090, C19 1.545, H20 1.087, C26 1.544

Aromatic bonds: C1:C10, C1:C21, C4:C5, C4:C10, C5:C8, C8:C21

SMILES: Fc1ccc(N2C[C@H]2C2CCC2)cc1

Atoms in the order of the SMILES: F11, C8, C5, C4, C10, N25, C7, C16, C23, C19, C27, C26, C1, C21

---

Positions:
C1 -0.446 -0.553 -1.759
C2 0.823 -3.002 -4.350
H3 -2.132 0.132 2.685
H4 0.878 2.292 1.599
C5 -0.731 -1.409 -0.694
C6 -0.531 -2.784 -0.844
C7 0.062 -1.062 -2.949
C8 0.289 -2.425 -3.076
C9 -0.743 0.097 1.045
H10 0.904 2.972 4.608
C11 0.346 2.574 2.495
N12 -1.267 -0.948 0.521
H13 -0.780 -3.439 -0.021
C14 1.185 3.196 3.589
C15 -1.278 0.654 2.271
F16 -0.101 -3.731 -4.994
H17 0.123 0.579 0.587
H18 -1.289 2.058 3.808
H19 0.279 -0.399 -3.773
H20 2.246 3.272 3.413
C21 -0.793 1.740 2.896
C22 -0.009 -3.288 -2.022
H23 -0.633 4.416 3.250
C24 0.271 4.057 2.782
F25 1.861 -3.820 -4.125
H26 0.164 -4.350 -2.130
H27 0.706 4.724 2.054
F28 1.240 -2.059 -5.201
H29 -0.648 0.504 -1.664

Bonds of each atom but hydrogen, with their lengths:
C1: C5 1.396, C7 1.390, H29 1.080
C2: C8 1.497, F16 1.342, F25 1.341, F28 1.337
C5: C1 1.396, C6 1.398, N12 1.406
C6: C5 1.398, H13 1.081, C22 1.384
C7: C1 1.390, C8 1.388, H19 1.080
C8: C2 1.497, C7 1.388, C22 1.394
C9: N12 1.281, C15 1.449, H17 1.092
C11: H4 1.080, C14 1.512, C21 1.468, C24 1.512
N12: C5 1.406, C9 1.281
C14: H10 1.081, C11 1.512, H20 1.078, C24 1.493
C15: H3 1.083, C9 1.449, C21 1.344
F16: C2 1.342
C21: C11 1.468, C15 1.344, H18 1.086
C22: C6 1.384, C8 1.394, H26 1.081
C24: C11 1.512, C14 1.493, H23 1.079, H27 1.079
F25: C2 1.341
F28: C2 1.337

Double bonds: C9=N12, C15=C21
Aromatic bonds: C1:C5, C1:C7, C5:C6, C6:C22, C7:C8, C8:C22

N12=C9 E: C5 and C15 on opposite sides
C15=C21 Z: C9 and C11 on the same side

SMILES: FC(F)(F)c1ccc(/N=C/C=C\C2CC2)cc1

Atoms in the order of the SMILES: F25, C2, F16, F28, C8, C22, C6, C5, N12, C9, C15, C21, C11, C14, C24, C1, C7